Calculated proton affinities (gas phase, 298.15 K, ±0.6 kcal/mol)

c1ncc(Nc2cncc3nncnc23)cn1

ion formed                      atom  proton affinity (kcal/mol)
c1ncc(Nc2c[nH+]cc3nncnc23)cn1   N     217.2
c1nnc2cncc(Nc3cnc[nH+]c3)c2n1   N     215.4
c1ncc(Nc2cncc3n[nH+]cnc23)cn1   N     209.6
c1ncc(Nc2cncc3[nH+]ncnc23)cn1   N     206.5
c1ncc(Nc2cncc3nnc[nH+]c23)cn1   N     198.6
c1ncc([NH2+]c2cncc3nncnc23)cn1  N     195.8

c1ncc(SCOCC2CCCC3CCOCC32)[nH]1

ion formed                          atom  proton affinity (kcal/mol)
c1[nH]c(SCOCC2CCCC3CCOCC32)c[nH+]1  N     237.2
c1ncc([SH+]COCC2CCCC3CCOCC32)[nH]1  S     197.5
c1ncc(SC[OH+]CC2CCCC3CCOCC32)[nH]1  O     194.7

c1ncc2[nH]cnc2n1

ion formed            atom  proton affinity (kcal/mol)
c1nc2[nH+]cncc2[nH]1  N     220.6
c1nc2nc[nH+]cc2[nH]1  N     219.1
c1ncc2[nH]c[nH+]c2n1  N     217.9

c1ncc2c(n1)C(SCn1cnnc1)CN2

ion formed                       atom  proton affinity (kcal/mol)
c1ncc2c(n1)C(SCn1cn[nH+]c1)CN2   N     229.5
c1nc2c(c[nH+]1)NCC2SCn1cnnc1     N     224.3
c1ncc2c([nH+]1)C(SCn1cnnc1)CN2   N     222.6
c1ncc2c(n1)C(SCn1cnnc1)C[NH2+]2  N     210.6
c1ncc2c(n1)C([SH+]Cn1cnnc1)CN2   S     189.1

c1ncc2c(n1)CC1CCCC1C2

ion formed                 atom  proton affinity (kcal/mol)
c1nc2c(c[nH+]1)CC1CCCC1C2  N     223.3
c1ncc2c([nH+]1)CC1CCCC1C2  N     223.2

c1ncc2c(n1)CCS2

ion formed           atom  proton affinity (kcal/mol)
c1nc2c(c[nH+]1)SCC2  N     218.7
c1ncc2c([nH+]1)CCS2  N     215.7
c1ncc2c(n1)CC[SH+]2  S     189.5

c1ncc2c(n1)NCC2

ion formed            atom  proton affinity (kcal/mol)
c1nc2c(c[nH+]1)CCN2   N     232.0
c1ncc2c([nH+]1)NCC2   N     223.4
c1ncc2c(n1)[NH2+]CC2  N     206.3